(AlN)6 clusters by shape (from a machine-learned potential, ±1.7 kJ/mol), computed

| shape | neighbours per atom | length × width × height (Å) | energy above the lowest (kJ/mol) |
| --- | --- | --- | --- |
| flat ring | 2.0 | 6.8 × 5.9 × 0.0 | 410 |
| flat sheet | 2.7 | 8.9 × 2.3 × 0.0 | 396 |
| block of 2 × 2 × 3 atoms | 3.3 | 3.7 × 2.3 × 2.1 | 119 |
| six-sided drum | 3.0 | 3.8 × 3.3 × 2.0 | 0 |

Lowest (Å):
N -1.491 -1.470 -0.347
Al 0.260 -1.757 -1.051
Al -0.554 -0.818 1.054
N 1.161 -1.429 0.480
Al -1.538 -0.208 -1.639
N 0.060 -0.745 -2.535
N -0.056 0.875 1.446
N -1.158 1.558 -1.569
Al -0.256 1.886 -0.038
Al 1.541 0.336 0.549
Al 0.557 0.947 -2.144
N 1.495 1.599 -0.743

---

(CdS)6 clusters by shape (machine-learned potential, ±1.7 kJ/mol)

{"shape": "six-sided drum", "neighbours per atom": "3.0", "length × width × height (Å)": "5.4 × 4.7 × 2.8", "energy above the lowest (kJ/mol)": "0"}
{"shape": "block of 2 × 2 × 3 atoms", "neighbours per atom": "3.3", "length × width × height (Å)": "5.0 × 3.3 × 3.0", "energy above the lowest (kJ/mol)": "103"}
{"shape": "flat ring", "neighbours per atom": "2.0", "length × width × height (Å)": "9.2 × 8.0 × 0.2", "energy above the lowest (kJ/mol)": "160"}

Lowest (Å):
Cd (2.08, -0.01, 0.09); S (1.37, 2.32, -0.12); Cd (-1.01, 1.80, 0.10); S (-2.66, 0.02, -0.16); Cd (-1.02, -1.78, 0.06); S (1.35, -2.32, -0.17); S (2.69, -0.04, 2.68); Cd (1.05, 1.76, 2.46); S (-1.32, 2.30, 2.69); Cd (-2.06, -0.01, 2.43); S (-1.34, -2.34, 2.64); Cd (1.03, -1.82, 2.42)

---

(KCl)9 clusters by shape (machine-learned potential, ±0.017 eV)

| shape | neighbours per atom | length × width × height (Å) | energy above the lowest of the shapes tried (eV) |
| --- | --- | --- | --- |
| block of 2 × 3 × 3 atoms | 3.7 | 6.2 × 6.2 × 3.1 | 0.00 |
| stack of 3 rings of 6 atoms | 3.3 | 6.1 × 6.0 × 5.4 | 0.40 |

Lowest (Å):
K (0.11, 0.14, 0.14); Cl (-0.06, 0.02, 3.10); K (0.12, 0.14, 6.06); Cl (-0.06, 3.10, 0.01); K (-0.01, 3.10, 3.10); Cl (-0.06, 3.10, 6.18); K (0.12, 6.07, 0.13); Cl (-0.06, 6.19, 3.10); K (0.13, 6.07, 6.06); Cl (3.02, 0.10, 0.09); K (3.06, 0.05, 3.10); Cl (3.03, 0.10, 6.09); K (3.06, 3.10, 0.04); Cl (3.06, 3.10, 3.10); K (3.07, 3.10, 6.15); Cl (3.03, 6.10, 0.09); K (3.07, 6.15, 3.09); Cl (3.04, 6.10, 6.09)

---

(LiI)18 clusters by shape (machine-learned potential, ±1.7 kJ/mol)

shape,neighbours per atom,length × width × height (Å),energy above the lowest of the shapes tried (kJ/mol)
block of 3 × 3 × 4 atoms,4.2,8.9 × 6.2 × 6.2,22
hollow cage,3.0,11.8 × 8.2 × 7.4,43
block of 2 × 3 × 6 atoms,4.0,14.1 × 6.1 × 3.5,0
stack of 6 rings of 6 atoms,3.7,14.2 × 6.1 × 5.3,38

Lowest (Å):
36
Li18I18
Li      0.361      0.150      0.181
I      -0.333     -0.314      2.723
Li      0.282     -0.044      5.468
I      -0.290     -0.355      8.187
Li      0.253     -0.037     10.974
I      -0.230     -0.054     13.740
I      -0.381      2.704     -0.266
Li      0.003      2.706      2.595
I      -0.328      2.712      5.432
Li      0.124      2.735      8.147
I      -0.191      2.720     10.850
Li      0.197      2.724     13.629
Li      0.357      5.259      0.174
I      -0.338      5.730      2.715
Li      0.279      5.467      5.457
I      -0.283      5.788      8.179
Li      0.256      5.477     10.970
I      -0.228      5.503     13.734
I       2.944     -0.071     -0.142
Li      2.454     -0.049      2.623
I       2.990     -0.358      5.411
Li      2.415     -0.040      8.127
I       3.041     -0.303     10.867
Li      2.352      0.169     13.408
Li      2.515      2.707     -0.041
I       2.892      2.710      2.739
Li      2.573      2.722      5.441
I       3.027      2.718      8.155
Li      2.701      2.720     10.989
I       3.095      2.724     13.846
I       2.940      5.486     -0.151
Li      2.450      5.466      2.612
I       2.988      5.784      5.401
Li      2.425      5.473      8.122
I       3.043      5.746     10.862
Li      2.354      5.279     13.405

---

(MgS)9 clusters by shape (±1.7 kJ/mol)

shape                        neighbours per atom  length × width × height (Å)  energy above the lowest of the shapes tried (kJ/mol)
block of 2 × 3 × 3 atoms     3.7                  5.2 × 5.2 × 2.9              33
stack of 3 rings of 6 atoms  3.3                  5.2 × 5.0 × 4.7              0

Lowest (Å):
18
Mg9S9
Mg      2.030     -0.008      0.217
S       1.262      2.195     -0.011
Mg     -1.029      1.754      0.217
S      -2.551     -0.014     -0.008
Mg     -1.023     -1.777      0.218
S       1.269     -2.214     -0.006
S       2.680     -0.005      2.504
Mg      1.162      2.023      2.503
S      -1.353      2.316      2.504
Mg     -2.351     -0.012      2.505
S      -1.347     -2.338      2.507
Mg      1.169     -2.038      2.507
Mg      2.032     -0.003      4.792
S       1.264      2.200      5.016
Mg     -1.027      1.756      4.792
S      -2.552     -0.010      5.019
Mg     -1.024     -1.774      4.794
S       1.268     -2.208      5.021

---

(ZnO)6 clusters by shape (±0.017 eV)

| shape | neighbours per atom | length × width × height (Å) | energy above the lowest (eV) |
| --- | --- | --- | --- |
| flat sheet | 2.3 | 8.4 × 3.6 × 0.0 | 0.71 |
| six-sided drum | 3.0 | 4.0 × 3.5 × 2.1 | 0.06 |
| flat ring | 2.0 | 7.0 × 6.1 × 0.0 | 0.00 |

Lowest (Å):
atom,x,y,z
O,1.561,-3.289,0.023
Zn,-2.881,0.921,1.650
O,-1.281,-3.419,2.078
O,-3.301,-0.576,2.464
Zn,1.979,-1.802,-0.810
Zn,0.142,-3.359,1.052
Zn,-1.044,2.479,-0.215
Zn,1.379,1.115,-1.451
O,-2.453,2.411,0.829
O,2.385,-0.310,-1.638
O,0.366,2.536,-1.257
Zn,-2.294,-2.000,2.275